Geometry, calculated (gas phase, Å, at the energy minimum)

CO/C(CC1CC1)=N/CCC(=O)O, C9H15NO3:

Rotational constants (GHz): 1.226, 0.416, 0.339

28
C9H15NO3
C 3.335 -0.292 1.580
C -1.900 0.237 -1.605
C -0.784 2.017 2.128
H -2.619 -0.734 0.168
H 1.906 -1.806 1.982
H -0.316 1.443 2.924
H -0.018 2.566 1.584
H -2.368 1.200 -1.458
C -1.670 -0.549 -0.335
H -2.966 -0.035 -3.534
C -2.257 -0.495 -2.864
C -0.900 0.142 -2.722
C 2.374 -1.367 1.097
C -0.789 0.218 0.610
O -1.507 1.158 1.247
N 0.458 0.110 0.822
H -1.223 -1.511 -0.578
H -1.522 2.698 2.536
H 0.709 -1.744 -0.200
H -0.055 -0.516 -2.581
H 1.740 -0.416 -0.727
H 1.824 0.841 1.673
C 1.280 -0.882 0.148
H -2.309 -1.573 -2.816
O 4.515 -0.486 1.702
H -0.693 1.030 -3.298
O 2.781 0.886 1.896
H 2.975 -2.138 0.622

COC(=O)[C@@H]1CCCC[C@@H]2CC[C@H]21, C11H18O2:

Rotational constants (GHz): 1.219, 0.608, 0.445

31
C11H18O2
C 1.107 0.415 -1.880
H -3.377 1.591 -2.019
H -1.678 -1.750 1.346
C 2.019 0.493 1.510
O -2.125 -0.066 -1.991
H 0.076 1.209 -0.154
H 1.319 0.242 3.518
H 1.161 -0.535 -2.412
H -4.197 0.025 -2.078
H 1.575 -1.264 2.667
C -0.318 -0.347 2.254
C -2.000 -0.187 -0.656
C -0.686 -1.345 1.147
H 2.035 -1.097 0.049
H -3.282 0.598 -3.500
O -2.838 0.201 0.119
H 0.011 -2.185 1.200
C 1.804 -0.028 0.108
H 3.076 0.429 1.782
H 3.349 0.317 -1.518
C 1.183 -0.249 2.552
C 0.418 0.234 -0.513
H -0.733 0.637 2.029
H 1.755 1.555 1.523
H 0.722 1.178 -2.551
C -0.675 -0.807 -0.290
H 2.528 1.765 -0.901
H -0.812 -0.675 3.170
H -0.504 -1.633 -0.984
C 2.417 0.700 -1.109
C -3.328 0.581 -2.418